Calculated reaction enthalpies from bond strengths (isolated molecules, 298.15 K, bond dissociation enthalpies in kcal/mol, ±0.5 kcal/mol)

N#CC1CN(N)CCO1 + Cl -> N#CC1CN(N)C(Cl)CO1 + [H][H]; broken C-H in N#CC1CN(N)CCO1 94.0, Cl-H in Cl 103.0; formed C-Cl in N#CC1CN(N)C(Cl)CO1 79.1, H-H in [H][H] 104.1; ΔH 197.0 - 183.2 = 13.8 kcal/mol